# Computed enthalpies of homolysis of CC(=O)CC=Cc1cccc(S)c1 (gas phase, 298.15 K, from a machine-learned potential, ±0.6 kcal/mol)

bond: radicals formed, enthalpy of homolysis (kcal/mol)
C-C: [CH]=CCC(C)=O + Sc1c[c]ccc1, 116.7
C-H: CC(=O)CC=Cc1cc[c]c(S)c1 + [H] (hydrogen atom), 113.2
C-H: CC(=O)CC=Cc1[c]ccc(S)c1 + [H] (hydrogen atom), 113.1
C-H: CC(=O)CC=Cc1c[c]cc(S)c1 + [H] (hydrogen atom), 112.6
C-H: CC(=O)CC=Cc1[c]c(S)ccc1 + [H] (hydrogen atom), 112.5
C-H: CC(=O)C[C]=Cc1cccc(S)c1 + [H] (hydrogen atom), 109.4
C-H: CC(=O)CC=[C]c1cccc(S)c1 + [H] (hydrogen atom), 104.9
C-H: [CH2]C(=O)CC=Cc1cccc(S)c1 + [H] (hydrogen atom), 96.4
C-C: [CH2]C(C)=O + [CH]=Cc1cccc(S)c1, 95.1
C-S: CC(=O)CC=Cc1c[c]ccc1 + [SH] (sulfanyl radical), 87.8
C-C: [CH3] (methyl radical) + O=[C]CC=Cc1cccc(S)c1, 84.5
S-H: CC(=O)CC=Cc1cccc([S])c1 + [H] (hydrogen atom), 80.3
C-H: CC(=O)[CH]C=Cc1cccc(S)c1 + [H] (hydrogen atom), 76.4
C-C: C[C]=O (acetyl radical) + [CH2]C=Cc1cccc(S)c1, 64.2